Isomers of C5H13O2P (calculated, gas phase, 298.15 K, machine-learned potential, ±0.008 eV):

| isomer | relative enthalpy (eV) |
| --- | --- |
| C[C@H](O)[C@@H](O)P(C)C | 0.000 |
| C[C@H](O)[C@H](O)P(C)C | 0.053 |